Spiral of single atoms of O, O29, calculated:

Start (Å):
O -0.39 0.67 0.03
O -1.40 -0.08 0.06
O -0.96 -1.25 0.09
O 0.16 -1.89 -0.03
O 1.41 -1.65 -0.06
O 2.21 -0.81 -0.01
O 2.47 0.51 -0.04
O 2.13 1.70 -0.03
O 1.25 2.52 -0.01
O 0.06 3.17 0.09
O -1.17 3.02 0.05
O -2.39 2.43 0.00
O -3.03 1.47 0.03
O -3.71 0.28 0.02
O -3.66 -0.84 0.00
O -3.20 -2.26 0.01
O -2.49 -3.21 -0.04
O -1.46 -3.87 0.00
O -0.17 -4.25 -0.08
O 1.09 -4.26 -0.01
O 2.33 -3.90 -0.01
O 3.41 -3.06 0.02
O 4.20 -2.27 0.04
O 4.76 -1.09 0.09
O 4.99 0.22 -0.03
O 4.79 1.54 0.04
O 4.38 2.64 0.00
O 3.74 3.77 0.01
O 2.82 4.68 0.04

Relaxed: 3 O3 and 10 O2
Energy released: 7161 kJ/mol, ±2%

Heated to 2200 K, 1.5 ps at each temperature: 13 O2 (oxygen) and 3 O